## Reaction energies, calculated (gas phase, 298.15 K, from a machine-learned potential, ±0.9 kcal/mol)

reaction	type	reaction enthalpy (kcal/mol)	ΔG (kcal/mol)
N#Cc1ccc(NC(=S)NCF)cc1 + O ⇌ NC(=O)c1ccc(NC(=S)NCF)cc1	addition of water to the C≡N bond	-18.1	-6.8
N#Cc1ccc(NC(=S)NCF)cc1 + O[N+](=O)[O-] ⇌ N#Cc1ccc(NC(=S)NCF)c([N+](=O)[O-])c1 + O	nitration of the aromatic ring with nitric acid	-26.4	-24.6
N#Cc1ccc(NC(=S)NCF)cc1 + O[N+](=O)[O-] ⇌ N#Cc1ccc(NC(=S)NCF)cc1[N+](=O)[O-] + O	nitration of the aromatic ring with nitric acid	-23.0	-21.3
N#Cc1ccc(NC(=S)NCF)cc1 + ClCl ⇌ N#Cc1ccc(NC(=S)NCF)c(Cl)c1 + Cl	chlorination of the aromatic ring	-28.5	-27.7